Conformers of COC(CC(C)=O)(CC(=O)O)OC, calculated (gas phase, atoms numbered as in the SMILES, hydrogens last, from a machine-learned potential, ±0.4 kJ/mol)

| conformer | shape | ΔE (kJ/mol) |
| --- | --- | --- |
| 1 | C1-O2-C3-C4 -55°; O2-C3-C4-C5 -56°; C3-C4-C5-C6 -111°; O2-C3-C8-C9 -171°; C3-C8-C9-O10 -74° | 0.00 |
| 2 | C1-O2-C3-C4 -177°; O2-C3-C4-C5 80°; C3-C4-C5-C6 161°; O2-C3-C8-C9 -172°; C3-C8-C9-O10 50° | 0.04 |
| 3 | C1-O2-C3-C4 58°; O2-C3-C4-C5 167°; C3-C4-C5-C6 88°; O2-C3-C8-C9 170°; C3-C8-C9-O10 -29° | 2.82 |
| 4 | C1-O2-C3-C4 57°; O2-C3-C4-C5 50°; C3-C4-C5-C6 114°; O2-C3-C8-C9 -63°; C3-C8-C9-O10 -138°; hydrogen bond O11-H···O2 1.82 Å | 5.34 |
| 5 | C1-O2-C3-C4 -63°; O2-C3-C4-C5 -40°; C3-C4-C5-C6 -67°; O2-C3-C8-C9 168°; C3-C8-C9-O10 73° | 10.28 |